Bonds broken and formed (calculated, gas phase, 298.15 K, bond dissociation enthalpies in kJ/mol, from a machine-learned potential, ±2 kJ/mol):

C=C(C)c1ccc[nH]1 + F -> Fc1ccc[nH]1 + C=CC; broken C-C in C=C(C)c1ccc[nH]1 513.5, F-H in F 570.3; formed C-F in Fc1ccc[nH]1 539.7, C-H in C=CC 450.4; ΔH 1083.8 - 990.1 = 93.7 kJ/mol

C=CCc1ccc(C(C)=O)[nH]1 + CCl -> CC(C)=O + C=CCc1ccc(Cl)[nH]1; broken C-C in C=CCc1ccc(C(C)=O)[nH]1 464.5, C-Cl in CCl 349.7; formed C-C in CC(C)=O 352.2, C-Cl in C=CCc1ccc(Cl)[nH]1 425.8; ΔH 814.2 - 778.0 = 36.2 kJ/mol

C=CCc1ccc(F)[nH]1 + N -> NF + C=CCc1ccc[nH]1; broken F-C in C=CCc1ccc(F)[nH]1 539.7, N-H in N 448.6; formed F-N in NF 291.8, C-H in C=CCc1ccc[nH]1 500.5; ΔH 988.3 - 792.3 = 196.0 kJ/mol

C=CCc1ccc(O)[nH]1 + F -> Oc1ccc(F)[nH]1 + C=CC; broken C-C in C=CCc1ccc(O)[nH]1 405.6, F-H in F 570.3; formed C-F in Oc1ccc(F)[nH]1 537.8, C-H in C=CC 365.6; ΔH 975.9 - 903.4 = 72.5 kJ/mol